## Calculated enthalpies of homolysis of CN=C(C)c1cccs1 (gas phase, 298.15 K, some bonds left out, machine-learned potential, ±0.02 eV)

bond	radicals formed	enthalpy of homolysis (eV)
C-N	[CH3] + CC(=[N])c1cccs1	3.217
C-H	[CH2]N=C(C)c1cccs1 + [H]	3.535
C-C	CN=[C]c1cccs1 + [CH3]	3.769
C-H	[CH2]C(=NC)c1cccs1 + [H]	4.009
C-C	C[C]=NC + [c]1cccs1	4.648
C-H	CN=C(C)c1[c]ccs1 + [H]	4.957